# Conformers, computed (gas phase, atoms numbered as in the SMILES, hydrogens last, ±0.4 kJ/mol)

## O=C(Nc1ncsn1)N(CCO)c1ccncc1

conformer,shape,energy above the lowest (kJ/mol)
1,O1-C2-N3-C4 -151°; C2-N3-C4-N5 18°; O1-C2-N9-C10 11°; C2-N9-C10-C11 -91°; N9-C10-C11-O12 53°; hydrogen bond O12-H···O1 2.00 Å,0.00
2,O1-C2-N3-C4 154°; C2-N3-C4-N5 -23°; O1-C2-N9-C10 -34°; C2-N9-C10-C11 -95°; N9-C10-C11-O12 51°; hydrogen bond O12-H···N5 2.02 Å,0.07
3,O1-C2-N3-C4 -4°; C2-N3-C4-N5 -39°; O1-C2-N9-C10 -2°; C2-N9-C10-C11 88°; N9-C10-C11-O12 -51°; hydrogen bond O12-H···O1 2.07 Å,4.27
4,O1-C2-N3-C4 -8°; C2-N3-C4-N5 169°; O1-C2-N9-C10 -8°; C2-N9-C10-C11 -73°; N9-C10-C11-O12 -68°,5.25
5,O1-C2-N3-C4 0°; C2-N3-C4-N5 -164°; O1-C2-N9-C10 4°; C2-N9-C10-C11 70°; N9-C10-C11-O12 -91°; hydrogen bond O12-H···O1 1.90 Å,7.92

## CC[C@](C)(CB(O)O)c1ccsn1

conformer,shape,energy above the lowest (kJ/mol)
1,C1-C2-C3-C4 62°; C2-C3-C5-B6 -45°; C3-C5-B6-O7 -66°; C5-B6-O7-H24 2°; C5-B6-O8-H25 179°; hydrogen bond O7-H···N13 1.90 Å,0.00
2,C1-C2-C3-C4 -61°; C2-C3-C5-B6 178°; C3-C5-B6-O7 -107°; C5-B6-O7-H24 -179°; C5-B6-O8-H25 -2°; hydrogen bond O8-H···N13 2.05 Å,5.57
3,C1-C2-C3-C4 -179°; C2-C3-C5-B6 167°; C3-C5-B6-O7 70°; C5-B6-O7-H24 -2°; C5-B6-O8-H25 0°; hydrogen bond O7-H···N13 1.95 Å,9.48
4,C1-C2-C3-C4 -62°; C2-C3-C5-B6 -66°; C3-C5-B6-O7 -116°; C5-B6-O7-H24 -178°; C5-B6-O8-H25 -179°,28.24
5,C1-C2-C3-C4 -63°; C2-C3-C5-B6 63°; C3-C5-B6-O7 179°; C5-B6-O7-H24 -180°; C5-B6-O8-H25 180°,32.53

## CCCC(=O)[C@H](O)c1ccc(C(F)(F)F)cc1

conformer,shape,energy above the lowest (kJ/mol)
1,C1-C2-C3-C4 67°; C2-C3-C4-O5 41°; C3-C4-C6-O7 -172°; C4-C6-O7-H26 -2°; C4-C6-C8-C9 -100°; hydrogen bond O7-H···O5 1.96 Å,0.00
2,C1-C2-C3-C4 -70°; C2-C3-C4-O5 -19°; C3-C4-C6-O7 177°; C4-C6-O7-H26 6°; C4-C6-C8-C9 -98°; hydrogen bond O7-H···O5 1.96 Å,1.00
3,C1-C2-C3-C4 179°; C2-C3-C4-O5 -5°; C3-C4-C6-O7 180°; C4-C6-O7-H26 4°; C4-C6-C8-C9 81°; hydrogen bond O7-H···O5 1.95 Å,1.44
4,C1-C2-C3-C4 176°; C2-C3-C4-O5 -104°; C3-C4-C6-O7 -176°; C4-C6-O7-H26 1°; C4-C6-C8-C9 80°; hydrogen bond O7-H···O5 1.94 Å,4.60

## C1CN[C@H]2SCN[C@H]3[C@@H](O[C@H]4Cc5nn[nH]c54)CCC[C@]23C1

conformer,shape,energy above the lowest (kJ/mol)
1,C8-C9-O10-C11 -100°; C9-O10-C11-C12 -173°,0.00
2,C8-C9-O10-C11 -103°; C9-O10-C11-C12 -59°,5.07
3,C8-C9-O10-C11 -116°; C9-O10-C11-C12 -57°,10.13
4,C8-C9-O10-C11 -84°; C9-O10-C11-C12 -175°,10.30
5,C8-C9-O10-C11 -141°; C9-O10-C11-C12 76°,11.01

## CS(=O)(=O)CC(=O)C[N+](=O)[O-]

conformer,shape,energy above the lowest (kJ/mol)
1,C1-S2-C5-C6 -71°; S2-C5-C6-O7 85°; C5-C6-C8-N9 -66°; C6-C8-N9-O10 -8°,0.00
2,C1-S2-C5-C6 -174°; S2-C5-C6-O7 130°; C5-C6-C8-N9 -55°; C6-C8-N9-O10 168°,7.63
3,C1-S2-C5-C6 170°; S2-C5-C6-O7 100°; C5-C6-C8-N9 -71°; C6-C8-N9-O10 67°,11.18
4,C1-S2-C5-C6 172°; S2-C5-C6-O7 -135°; C5-C6-C8-N9 167°; C6-C8-N9-O10 95°,12.10

## CP(C)/C=N/CCl

conformer,shape,energy above the lowest (kJ/mol)
1,C1-P2-C4-N5 -24°; C4-N5-C6-Cl7 -115°,0.00
2,C1-P2-C4-N5 127°; C4-N5-C6-Cl7 -114°,0.97